**Conformers (computed, gas phase, atoms numbered as in the SMILES, hydrogens last, ±0.1 kcal/mol)**

**c1ccc(CC[C@H]2CNC[C@H]3CCC[C@H]23)nc1**

conformer: shape, relative energy (kcal/mol)
1: C3-C4-C5-C6 -117°; C4-C5-C6-C7 58°; C5-C6-C7-C8 62°; C6 on C7 equatorial; C12 on C11 equatorial; C14 on C15 equatorial, 0.00
2: C3-C4-C5-C6 -119°; C4-C5-C6-C7 56°; C5-C6-C7-C8 62°; C6 on C7 equatorial; C12 on C11 equatorial; C14 on C15 equatorial, 0.02
3: C3-C4-C5-C6 -91°; C4-C5-C6-C7 176°; C5-C6-C7-C8 64°; C6 on C7 equatorial; C12 on C11 equatorial; C14 on C15 equatorial, 0.22
4: C3-C4-C5-C6 125°; C4-C5-C6-C7 -59°; C5-C6-C7-C8 160°; C6 on C7 equatorial; C12 on C11 equatorial; C14 on C15 equatorial, 0.49
5: C3-C4-C5-C6 -73°; C4-C5-C6-C7 -60°; C5-C6-C7-C8 160°; C6 on C7 equatorial; C12 on C11 equatorial; C14 on C15 equatorial, 0.83

**c1ccc(CC[C@H]2CNC[C@H]3CCC[C@@H]23)nc1**

1: C3-C4-C5-C6 102°; C4-C5-C6-C7 179°; C5-C6-C7-C8 175°; C6 on C7 equatorial; C12 on C11 equatorial; C14 on C15 axial, 0.00
2: C3-C4-C5-C6 -115°; C4-C5-C6-C7 59°; C5-C6-C7-C8 64°; C6 on C7 equatorial; C12 on C11 equatorial; C14 on C15 axial, 0.09
3: C3-C4-C5-C6 70°; C4-C5-C6-C7 84°; C5-C6-C7-C8 170°; C6 on C7 equatorial; C12 on C11 equatorial; C14 on C15 axial, 0.72
4: C3-C4-C5-C6 -131°; C4-C5-C6-C7 70°; C5-C6-C7-C8 -58°; C6 on C7 equatorial; C12 on C11 equatorial; C14 on C15 axial, 3.04
5: C3-C4-C5-C6 -113°; C4-C5-C6-C7 62°; C5-C6-C7-C8 61°, 3.21

**c1ccc(CC[C@H]2Cc3nnncc32)nc1**

1: C3-C4-C5-C6 125°; C4-C5-C6-C7 -68°; C5-C6-C7-C8 -51°, 0.00
2: C3-C4-C5-C6 -124°; C4-C5-C6-C7 66°; C5-C6-C7-C8 179°, 0.19
3: C3-C4-C5-C6 -85°; C4-C5-C6-C7 -54°; C5-C6-C7-C8 -161°, 0.31
4: C3-C4-C5-C6 -76°; C4-C5-C6-C7 -58°; C5-C6-C7-C8 -44°, 1.14
5: C3-C4-C5-C6 87°; C4-C5-C6-C7 62°; C5-C6-C7-C8 70°, 1.39